## Acidities, computed (gas phase, 298.15 K, machine-learned potential, ±0.02 eV)

### CC(=O)NC=CCF

{"ion_formed": "CC(=O)[N-]C=CCF", "atom": "N", "deprotonation_enthalpy_ev": 15.007}
{"ion_formed": "[CH2-]C(=O)NC=CCF", "atom": "C", "deprotonation_enthalpy_ev": 15.725}

### CC(=O)NC=CCN

{"ion_formed": "CC(=O)[N-]C=CCN", "atom": "N", "deprotonation_enthalpy_ev": 15.302}
{"ion_formed": "[CH2-]C(=O)NC=CCN", "atom": "C", "deprotonation_enthalpy_ev": 16.032}

### CC(=O)NC=CS

{"ion_formed": "CC(=O)NC=C[S-]", "atom": "S", "deprotonation_enthalpy_ev": 14.434}
{"ion_formed": "CC(=O)[N-]C=CS", "atom": "N", "deprotonation_enthalpy_ev": 14.990}
{"ion_formed": "[CH2-]C(=O)NC=CS", "atom": "C", "deprotonation_enthalpy_ev": 15.746}

### CC(=O)OC=CC1CC1

{"ion_formed": "[CH2-]C(=O)OC=CC1CC1", "atom": "C", "deprotonation_enthalpy_ev": 15.782}